A distorted molecule: computed positions (nm) and forces (kJ/mol/nm, ±9); atoms in the order of the SMILES, hydrogens last

C#CC/C=C\C=C\OC(C)=O

Energy above the relaxed shape: 64.4 kJ/mol

atom,x (nm),y (nm),z (nm),Fx (kJ/mol/nm),Fy (kJ/mol/nm),Fz (kJ/mol/nm)
C1,0.1834,-0.4518,0.1071,-14,16,7
C2,0.1252,-0.3546,0.1480,8,-21,-11
C3,0.0568,-0.2348,0.1973,27,25,4
C4,0.1456,-0.1135,0.1917,197,63,94
C5,0.1233,-0.0028,0.1195,-1659,-909,-647
C6,0.0016,0.0123,0.0297,7045,8013,736
C7,-0.0014,0.1362,-0.0357,-965,-3056,895
O8,-0.1090,0.1543,-0.1196,-36,431,-243
C9,-0.1169,0.2733,-0.1858,-115,-101,-29
C10,-0.2381,0.2751,-0.2734,-6,28,-7
O11,-0.0366,0.3615,-0.1737,68,21,35
H12,0.2340,-0.5377,0.0706,5,-3,1
H13,-0.0345,-0.2197,0.1400,3,-10,7
H14,0.0264,-0.2524,0.3007,-7,-4,6
H15,0.2356,-0.1189,0.2516,6,-28,24
H16,0.1962,0.0770,0.1260,-245,98,-218
H17,-0.0653,-0.0544,0.0177,-4405,-4368,-810
H18,0.0679,0.2188,-0.0306,85,-191,158
H19,-0.3271,0.2584,-0.2130,5,1,-1
H20,-0.2318,0.1942,-0.3458,2,0,-1
H21,-0.2445,0.3706,-0.3242,-1,-3,0